## Bonds broken and formed (calculated, gas phase, 298.15 K, bond dissociation enthalpies in kcal/mol, from a machine-learned potential, ±0.5 kcal/mol)

CS(=O)(=O)c1nnns1 + Cl (hydrogen chloride) -> O=S(=O)(CCl)c1nnns1 + [H][H] (hydrogen); broken C-H in CS(=O)(=O)c1nnns1 105.2, Cl-H in Cl (hydrogen chloride) 103.0; formed C-Cl in O=S(=O)(CCl)c1nnns1 81.7, H-H in [H][H] (hydrogen) 104.1; ΔH 208.2 - 185.8 = 22.4 kcal/mol